Conformers of NCc1cc(S(=O)(=O)c2nncs2)oc1O, calculated (gas phase, atoms numbered as in the SMILES, hydrogens last, ±0.1 kcal/mol)

conformer: shape | relative energy (kcal/mol)
1: H17-N1-C2-C3 165°; N1-C2-C3-C4 153°; C4-C5-S6-O7 146°; C5-S6-C9-N10 57°; O14-C15-O16-H23 -171°; hydrogen bond O16-H···N1 1.91 Å | 0.00
2: H17-N1-C2-C3 -165°; N1-C2-C3-C4 -154°; C4-C5-S6-O7 -148°; C5-S6-C9-N10 -48°; O14-C15-O16-H23 171°; hydrogen bond O16-H···N1 1.90 Å | 0.02
3: H17-N1-C2-C3 -79°; N1-C2-C3-C4 155°; C4-C5-S6-O7 -147°; C5-S6-C9-N10 -48°; O14-C15-O16-H23 -172°; hydrogen bond O16-H···N1 1.90 Å | 0.10